## Vibrations, computed (isolated molecules, harmonic)

### CC(=O)c1cccc2c1C[C@H](CN)[C@@H]2NCC1(CCO)CCC1, C19H28N2O2

Harmonic vibrations (cm^-1): 26, 33, 35, 48, 70, 84, 102, 111, 119, 142, 156, 167, 192, 202, 212, 221, 234, 242, 266, 297, 314, 327, 339, 346, 366, 381, 414, 446, 450, 486, 519, 529, 552, 596, 616, 642, 652, 656, 700, 715, 737, 762, 796, 818, 829, 835, 836, 854, 880, 885, 890, 908, 938, 948, 950, 968, 973, 981, 997, 1004, 1007, 1025, 1034, 1044, 1058, 1083, 1094, 1110, 1113, 1123, 1129, 1152, 1156, 1162, 1170, 1189, 1193, 1207, 1213, 1219, 1242, 1252, 1254, 1260, 1275, 1284, 1291, 1300, 1306, 1313, 1323, 1338, 1353, 1357, 1375, 1385, 1392, 1395, 1396, 1402, 1418, 1467, 1474, 1476, 1484, 1487, 1488, 1491, 1498, 1503, 1510, 1512, 1520, 1528, 1531, 1629, 1645, 1661, 1737, 2964, 2982, 2983, 3003, 3023, 3027, 3034, 3044, 3051, 3054, 3064, 3071, 3073, 3077, 3101, 3102, 3108, 3113, 3129, 3135, 3163, 3170, 3196, 3212, 3490, 3498, 3516, 3588
Zero-point energy: 12.200 eV
Entropy at 298.15 K (vibrations below 60 cm^-1 counted as 60): 653.4 J/(mol K)
Rotational constants (GHz): 0.400, 0.151, 0.134

### COc1ccc([C@H](F)CN(C)C)cc1, C11H16FNO

Harmonic vibrations (cm^-1): 18, 34, 52, 91, 103, 172, 179, 221, 258, 264, 276, 290, 310, 348, 386, 404, 422, 462, 492, 528, 555, 585, 643, 735, 784, 828, 840, 853, 896, 919, 956, 977, 1031, 1057, 1068, 1071, 1084, 1116, 1127, 1130, 1183, 1184, 1194, 1214, 1215, 1233, 1284, 1289, 1313, 1332, 1340, 1350, 1390, 1418, 1446, 1453, 1466, 1480, 1486, 1494, 1504, 1507, 1510, 1518, 1520, 1558, 1632, 1668, 2925, 2940, 2946, 3022, 3068, 3076, 3078, 3090, 3091, 3124, 3158, 3159, 3170, 3201, 3207, 3222
Zero-point energy: 6.957 eV
Entropy at 298.15 K (vibrations below 60 cm^-1 counted as 60): 497.1 J/(mol K)
Rotational constants (GHz): 1.882, 0.274, 0.259

### N#C[C@H]1C=C(c2ccccc2)C1, C11H9N

Harmonic vibrations (cm^-1): 42, 54, 116, 142, 196, 281, 335, 393, 407, 440, 522, 545, 562, 625, 689, 702, 749, 787, 849, 857, 920, 932, 974, 977, 988, 1007, 1016, 1042, 1049, 1085, 1103, 1124, 1174, 1184, 1198, 1212, 1262, 1306, 1332, 1339, 1363, 1480, 1485, 1530, 1625, 1646, 1674, 2287, 3066, 3081, 3126, 3178, 3181, 3192, 3201, 3211, 3217
Zero-point energy: 4.529 eV
Entropy at 298.15 K (vibrations below 60 cm^-1 counted as 60): 415.3 J/(mol K)
Rotational constants (GHz): 3.110, 0.445, 0.413

### COC(=O)/C=N/OC(=O)CCCO, C7H11NO5

Harmonic vibrations (cm^-1): 15, 27, 55, 57, 81, 102, 156, 158, 171, 186, 230, 281, 299, 343, 354, 435, 456, 539, 581, 593, 693, 742, 748, 823, 879, 889, 941, 960, 968, 978, 1062, 1085, 1098, 1121, 1154, 1186, 1211, 1222, 1255, 1297, 1308, 1372, 1382, 1401, 1409, 1464, 1470, 1481, 1484, 1498, 1506, 1519, 1663, 1784, 1836, 2979, 3039, 3044, 3070, 3093, 3097, 3104, 3154, 3172, 3190, 3757
Zero-point energy: 5.127 eV
Entropy at 298.15 K (vibrations below 60 cm^-1 counted as 60): 508.1 J/(mol K)
Rotational constants (GHz): 2.312, 0.261, 0.237

### NS(=O)(=O)CC(=O)c1cnn[nH]1, C4H6N4O3S

Harmonic vibrations (cm^-1): 24, 55, 76, 140, 178, 187, 258, 274, 336, 381, 455, 488, 510, 525, 587, 626, 649, 674, 732, 747, 822, 868, 877, 941, 980, 1019, 1087, 1100, 1102, 1155, 1179, 1202, 1217, 1263, 1350, 1394, 1434, 1453, 1458, 1593, 1602, 1718, 3090, 3159, 3279, 3525, 3642, 3643
Zero-point energy: 3.413 eV
Entropy at 298.15 K (vibrations below 60 cm^-1 counted as 60): 437.7 J/(mol K)
Rotational constants (GHz): 2.088, 0.475, 0.431

### C=CN(CCO)C(=O)O, C5H9NO3

Harmonic vibrations (cm^-1): 71, 95, 133, 148, 179, 264, 299, 392, 411, 460, 512, 540, 577, 633, 698, 761, 786, 861, 882, 950, 1001, 1036, 1094, 1129, 1144, 1191, 1277, 1300, 1339, 1369, 1391, 1408, 1450, 1466, 1491, 1500, 1524, 1693, 1773, 3010, 3076, 3088, 3133, 3182, 3248, 3275, 3777, 3810
Zero-point energy: 4.019 eV
Entropy at 298.15 K (vibrations below 60 cm^-1 counted as 60): 396.8 J/(mol K)
Rotational constants (GHz): 1.786, 1.706, 1.003